Calculated conformers of C=C[C@@H](CC#N)C[C@H](C=C)C1CC1 (isolated molecules, atoms numbered as in the SMILES, hydrogens last, ±0.1 kcal/mol):

conformer: shape, ΔE (kcal/mol)
1: C1-C2-C3-C4 120°; C2-C3-C4-C5 70°; C2-C3-C7-C8 -177°; C3-C7-C8-C9 -58°; C7-C8-C9-C10 123°, 0.00
2: C1-C2-C3-C4 120°; C2-C3-C4-C5 67°; C2-C3-C7-C8 -179°; C3-C7-C8-C9 -55°; C7-C8-C9-C10 129°, 1.11
3: C1-C2-C3-C4 -110°; C2-C3-C4-C5 -170°; C2-C3-C7-C8 69°; C3-C7-C8-C9 -176°; C7-C8-C9-C10 117°, 1.63
4: C1-C2-C3-C4 114°; C2-C3-C4-C5 61°; C2-C3-C7-C8 58°; C3-C7-C8-C9 -177°; C7-C8-C9-C10 120°, 2.03
5: C1-C2-C3-C4 108°; C2-C3-C4-C5 62°; C2-C3-C7-C8 63°; C3-C7-C8-C9 47°; C7-C8-C9-C10 109°, 2.75